# Electron affinities of radicals (computed, gas phase, 298.15 K, ±0.02 eV)

{"radical": "[CH2]C(=O)ON1CCOC(CO)C1", "anion": "[CH2-]C(=O)ON1CCOC(CO)C1", "electron_affinity_ev": 1.982}
{"radical": "CC(=O)ON1CCOC(C[O])C1", "anion": "CC(=O)ON1CCOC(C[O-])C1", "electron_affinity_ev": 2.431}
{"radical": "[CH2]C(=O)ON1CCOC(Cc2ccccc2)C1", "anion": "[CH2-]C(=O)ON1CCOC(Cc2ccccc2)C1", "electron_affinity_ev": 1.915}
{"radical": "[CH2]C(=O)ON1CCOC(Cl)C1", "anion": "[CH2-]C(=O)ON1CCOC(Cl)C1", "electron_affinity_ev": 2.088}
{"radical": "[CH2]C(=O)ON1CCOC(F)C1", "anion": "[CH2-]C(=O)ON1CCOC(F)C1", "electron_affinity_ev": 2.094}
{"radical": "[CH2]C(=O)ON1CCOC(O)C1", "anion": "[CH2-]C(=O)ON1CCOC(O)C1", "electron_affinity_ev": 2.143}
{"radical": "CC(=O)ON1CCOC([O])C1", "anion": "CC(=O)ON1CCOC([O-])C1", "electron_affinity_ev": 2.729}
{"radical": "[CH2]C(=O)ON1CCOC([N+](=O)[O-])C1", "anion": "[CH2-]C(=O)ON1CCOC([N+](=O)[O-])C1", "electron_affinity_ev": 2.143}
{"radical": "[CH2]C(=O)ON1CCOC(c2ccccc2)C1", "anion": "[CH2-]C(=O)ON1CCOC(c2ccccc2)C1", "electron_affinity_ev": 2.051}